# Isomers (calculated, isolated molecules, 298.15 K)

## C14H12FN3O4 (±0.014 eV)

isomer: enthalpy above the lowest of these (eV)
- NCc1c(C(=O)/C=N/O)cc(C(=O)OCF)c2ncccc12: 0.000
- NCc1c(C(=O)/C=N\O)cc(C(=O)OCF)c2ncccc12: 0.131

## C17H27N3S (±0.04 eV)

- CC(C)(C)[C@@H]1[C@@H](/N=C/n2ccnc2)CC[C@]2(C)CCS[C@H]12: 0.000
- N/C=C\n1cc2c(c1)C[C@@H](NCCSC1CCCC1)CC2: 0.919

## C6H9BO5 (±0.02 eV)

- CC(=O)[C@@H]1C(=O)OC[C@H]1B(O)O: 0.000
- C=CCC(=O)OC(=O)CB(O)O: 0.406